Computed bond dissociation enthalpies (isolated molecules, 298.15 K, some bonds left out, from a machine-learned potential, ±0.02 eV)

CN(C=CCF)Cc1ccc(N)cc1

bond: radicals formed; bond dissociation enthalpy (eV)
C-N: C[N]C=CCF + [CH2]c1ccc(N)cc1; 2.497
C-N: [CH3] + Nc1ccc(C[N]C=CCF)cc1; 3.060
C-H: CN(C=C[CH]F)Cc1ccc(N)cc1 + [H]; 3.675
C-H: CN([CH]c1ccc(N)cc1)C=CCF + [H]; 3.686
N-H: CN(C=CCF)Cc1ccc([NH])cc1 + [H]; 3.932
C-H: [CH2]N(C=CCF)Cc1ccc(N)cc1 + [H]; 3.993
C-C: [CH2]N(C)C=CCF + Nc1cc[c]cc1; 4.114
C-F: [CH2]C=CN(C)Cc1ccc(N)cc1 + [F]; 4.225
C-N: C[N]Cc1ccc(N)cc1 + [CH]=CCF; 4.306
C-N: CN(C=CCF)Cc1cc[c]cc1 + [NH2]; 4.525
C-C: [CH]=CN(C)Cc1ccc(N)cc1 + [CH2]F; 4.558
C-H: CN([C]=CCF)Cc1ccc(N)cc1 + [H]; 4.626
C-H: CN(C=[C]CF)Cc1ccc(N)cc1 + [H]; 4.851
C-H: CN(C=CCF)Cc1[c]cc(N)cc1 + [H]; 4.879
C-H: CN(C=CCF)Cc1c[c]c(N)cc1 + [H]; 4.910

CN(C=CCO)CC1CC1

C-N: C[N]C=CCO + [CH2]C1CC1; 2.925
C-N: [CH3] + OCC=C[N]CC1CC1; 3.026
C-O: [CH2]C=CN(C)CC1CC1 + [OH]; 3.411
C-H: CN(C=C[CH]O)CC1CC1 + [H]; 3.422
C-H: CN([CH]C1CC1)C=CCO + [H]; 3.883
C-C: [CH2]N(C)C=CCO + [CH]1CC1; 3.885
C-H: [CH2]N(C=CCO)CC1CC1 + [H]; 3.973
C-N: C[N]CC1CC1 + [CH]=CCO; 4.188
C-C: [CH]=CN(C)CC1CC1 + [CH2]O; 4.316
O-H: CN(C=CC[O])CC1CC1 + [H]; 4.559
C-H: CN([C]=CCO)CC1CC1 + [H]; 4.595
C-H: CN(C=CCO)C[C]1CC1 + [H]; 4.644
C-H: CN(C=CCO)CC1[CH]C1 + [H]; 4.707
C-H: CN(C=[C]CO)CC1CC1 + [H]; 4.814

CN(C=CCO)CCCl

C-N: [CH3] + OCC=C[N]CCCl; 2.985
C-N: C[N]C=CCO + [CH2]CCl; 2.996
C-O: [CH2]C=CN(C)CCCl + [OH]; 3.406
C-C: [CH2]N(C)C=CCO + [CH2]Cl; 3.420
C-H: CN(C=C[CH]O)CCCl + [H]; 3.536
C-Cl: [CH2]CN(C)C=CCO + [Cl]; 3.671
C-H: CN([CH]CCl)C=CCO + [H]; 3.806
C-H: [CH2]N(C=CCO)CCCl + [H]; 3.961
C-N: C[N]CCCl + [CH]=CCO; 4.156
C-H: CN(C=CCO)C[CH]Cl + [H]; 4.236
C-C: [CH]=CN(C)CCCl + [CH2]O; 4.309
O-H: CN(C=CC[O])CCCl + [H]; 4.583
C-H: CN([C]=CCO)CCCl + [H]; 4.658
C-H: CN(C=[C]CO)CCCl + [H]; 4.816

CN(C=CCc1ccccc1)CC1CO1

C-N: C[N]C=CCc1ccccc1 + [CH2]C1CO1; 2.836
C-N: [CH3] + C(=C[N]CC1CO1)Cc1ccccc1; 2.918
C-H: CN(C=C[CH]c1ccccc1)CC1CO1 + [H]; 3.426
C-C: [CH2]C=CN(C)CC1CO1 + [c]1ccccc1; 3.742
C-C: [CH2]N(C)C=CCc1ccccc1 + [CH]1CO1; 3.760
C-C: [CH]=CN(C)CC1CO1 + [CH2]c1ccccc1; 3.887
C-H: CN([CH]C1CO1)C=CCc1ccccc1 + [H]; 3.962
C-H: [CH2]N(C=CCc1ccccc1)CC1CO1 + [H]; 3.985
C-N: C[N]CC1CO1 + [CH]=CCc1ccccc1; 4.167
C-H: CN(C=CCc1ccccc1)CC1[CH]O1 + [H]; 4.490
C-H: CN(C=CCc1ccccc1)C[C]1CO1 + [H]; 4.498
C-H: CN([C]=CCc1ccccc1)CC1CO1 + [H]; 4.596
C-H: CN(C=[C]Cc1ccccc1)CC1CO1 + [H]; 4.760
C-H: CN(C=CCc1c[c]ccc1)CC1CO1 + [H]; 4.871
C-H: CN(C=CCc1[c]cccc1)CC1CO1 + [H]; 4.881
C-H: CN(C=CCc1cc[c]cc1)CC1CO1 + [H]; 4.890

CN(C=CF)CC(F)F

C-N: [CH3] + FC=C[N]CC(F)F; 2.827
C-N: C[N]C=CF + [CH2]C(F)F; 2.915
C-C: [CH2]N(C)C=CF + F[CH]F; 3.717
C-H: CN([CH]C(F)F)C=CF + [H]; 3.958
C-H: [CH2]N(C=CF)CC(F)F + [H]; 3.987
C-N: C[N]CC(F)F + [CH]=CF; 4.108
C-H: CN(C=CF)C[C](F)F + [H]; 4.424
C-H: CN([C]=CF)CC(F)F + [H]; 4.522
C-H: CN(C=[C]F)CC(F)F + [H]; 4.951
C-F: CN(C=CF)C[CH]F + [F]; 5.240
C-F: [CH]=CN(C)CC(F)F + [F]; 5.247

CN(C=CF)COc1ccccc1

C-O: [CH2]N(C)C=CF + [O]c1ccccc1; 2.676
C-N: [CH3] + FC=C[N]COc1ccccc1; 2.901
C-N: C[N]C=CF + [CH2]Oc1ccccc1; 2.945
C-H: CN([CH]Oc1ccccc1)C=CF + [H]; 4.058
C-H: [CH2]N(C=CF)COc1ccccc1 + [H]; 4.085
C-N: C[N]COc1ccccc1 + [CH]=CF; 4.218
C-O: CN(C=CF)C[O] + [c]1ccccc1; 4.401
C-H: CN([C]=CF)COc1ccccc1 + [H]; 4.576
C-H: CN(C=CF)COc1[c]cccc1 + [H]; 4.861
C-H: CN(C=CF)COc1c[c]ccc1 + [H]; 4.876
C-H: CN(C=[C]F)COc1ccccc1 + [H]; 4.929
C-H: CN(C=CF)COc1cc[c]cc1 + [H]; 4.930
C-F: [CH]=CN(C)COc1ccccc1 + [F]; 5.238

CN(C=CN)CBr

C-N: [CH3] + NC=C[N]CBr; 2.639
C-N: C[N]C=CN + [CH2]Br; 2.777
C-Br: [CH2]N(C)C=CN + [Br]; 2.995
N-H: CN(C=C[NH])CBr + [H]; 3.533
C-H: [CH2]N(C=CN)CBr + [H]; 4.095
C-H: CN([CH]Br)C=CN + [H]; 4.166
C-N: C[N]CBr + [CH]=CN; 4.310
C-N: [CH]=CN(C)CBr + [NH2]; 4.388
C-H: CN(C=[C]N)CBr + [H]; 4.597
C-H: CN([C]=CN)CBr + [H]; 4.689

CN(C=CN)CO

C-N: C[N]C=CN + [CH2]O; 2.628
C-N: [CH3] + NC=C[N]CO; 2.772
N-H: CN(C=C[NH])CO + [H]; 3.236
C-O: [CH2]N(C)C=CN + [OH]; 3.985
C-H: [CH2]N(C=CN)CO + [H]; 4.038
C-H: CN([CH]O)C=CN + [H]; 4.044
C-N: C[N]CO + [CH]=CN; 4.142
C-N: [CH]=CN(C)CO + [NH2]; 4.343
C-H: CN(C=[C]N)CO + [H]; 4.547
C-H: CN([C]=CN)CO + [H]; 4.577